Geometry and vibrations (calculated, gas phase, Å, at the energy minimum)

FC(F)(F)/C=C/C=C\C=C/CCl, C8H8ClF3:

20
C8H8ClF3
C -2.96 2.36 0.68
C -2.55 1.28 -0.25
C -1.39 0.60 -0.21
C 0.85 0.13 0.77
C -0.33 0.79 0.76
H 1.55 0.36 1.57
C 1.28 -0.86 -0.20
H -3.27 1.03 -1.01
F 2.02 -2.71 -2.07
H -1.24 -0.15 -0.97
H -3.30 3.24 0.14
F 4.05 -2.10 -1.72
C 2.47 -1.46 -0.12
H -0.51 1.50 1.56
C 2.92 -2.48 -1.11
F 3.18 -3.65 -0.52
H 0.62 -1.12 -1.01
H 3.18 -1.25 0.67
H -2.18 2.66 1.37
Cl -4.36 1.83 1.68

Harmonic vibrations (cm^-1): 21, 29, 35, 66, 112, 158, 186, 207, 244, 333, 344, 402, 424, 505, 510, 571, 588, 668, 704, 709, 789, 822, 868, 883, 934, 968, 973, 1000, 1014, 1075, 1136, 1175, 1181, 1214, 1262, 1280, 1289, 1304, 1329, 1342, 1405, 1482, 1500, 1624, 1686, 1707, 3102, 3161, 3168, 3176, 3188, 3193, 3196, 3208
Zero-point energy: 380 kJ/mol
Entropy at 298.15 K (vibrations below 60 cm^-1 counted as 60): 472.5 J/(mol K)
Rotational constants (GHz): 2.747, 0.190, 0.188

CC#C[C@]1([C@H](OC)c2nn[nH]n2)C[C@H](S)C[C@H](O)C[C@H]1C(=O)OC, C15H22N4O4S:

46
C15H22N4O4S
C 2.98 0.75 1.07
H 2.02 2.59 0.56
H -2.16 -3.05 3.61
C -0.30 1.06 0.67
C -0.56 -0.70 -1.15
H -2.18 -0.75 -3.26
H 0.63 0.78 2.60
H 2.16 0.31 -0.87
O -0.96 3.08 -0.30
H 3.14 -2.11 -1.24
N -1.86 -2.83 -1.43
H 3.92 1.17 0.74
C 2.06 1.91 1.41
C -0.72 -2.15 -1.48
H 1.27 -2.04 0.14
C -2.02 0.21 -2.75
H -3.27 -3.25 2.26
S 3.83 -1.33 -0.39
N 0.32 -2.92 -1.90
C -0.15 -0.45 0.33
C 2.44 -0.23 0.03
H -3.42 -1.85 3.31
O -1.76 0.01 -1.37
H 1.39 -1.18 1.65
H 0.15 4.48 -1.36
H 0.19 2.44 2.24
H -1.14 3.68 -2.28
N -0.17 -4.12 -2.10
H -2.94 0.79 -2.81
C -0.17 2.02 -0.50
H 3.18 0.19 1.99
C -1.07 -1.18 1.22
C -1.80 -1.78 1.96
O 0.57 1.92 -1.45
C -0.86 4.09 -1.31
H -1.56 4.87 -1.01
C -2.71 -2.52 2.83
C 1.26 -1.04 0.57
H -1.32 1.19 1.02
O 2.64 2.69 2.45
N -1.45 -4.03 -1.82
H -2.07 -4.81 -1.90
H 0.23 -0.31 -1.79
H 2.80 2.11 3.20
C 0.63 1.54 1.81
H -1.20 0.75 -3.22

Harmonic vibrations (cm^-1): 26, 30, 35, 46, 53, 57, 66, 71, 88, 112, 123, 135, 148, 171, 175, 185, 193, 209, 222, 230, 254, 257, 269, 283, 292, 298, 302, 321, 345, 346, 361, 384, 416, 437, 459, 484, 497, 547, 586, 603, 667, 698, 734, 740, 779, 789, 814, 834, 861, 869, 892, 908, 936, 964, 1002, 1011, 1031, 1045, 1051, 1055, 1058, 1065, 1069, 1077, 1097, 1135, 1140, 1158, 1160, 1170, 1182, 1184, 1186, 1188, 1207, 1214, 1230, 1236, 1237, 1261, 1264, 1292, 1303, 1310, 1324, 1334, 1364, 1376, 1386, 1404, 1406, 1412, 1418, 1423, 1440, 1476, 1478, 1487, 1488, 1489, 1491, 1492, 1496, 1503, 1507, 1509, 1514, 1538, 1775, 2314, 2688, 3001, 3010, 3033, 3048, 3051, 3060, 3064, 3069, 3076, 3084, 3096, 3107, 3108, 3118, 3121, 3123, 3144, 3145, 3181, 3660, 3819
Zero-point energy: 980 kJ/mol
Entropy at 298.15 K (vibrations below 60 cm^-1 counted as 60): 715.8 J/(mol K)
Rotational constants (GHz): 0.267, 0.186, 0.160

CC(C)[C@]1(NN)C[C@H]2C[C@H]3CCC[C@H]3O[C@H]2CS1, C14H26N2OS:

44
C14H26N2OS
H -2.16 -3.96 -0.49
C 0.30 1.27 -0.75
H 0.12 1.10 -1.81
C -2.44 -1.12 0.52
H 1.48 3.76 1.06
H 1.66 2.96 2.62
H -4.05 -3.00 1.70
H 3.92 2.97 0.82
H -2.32 0.89 -0.27
H 0.75 -1.00 -2.26
H -0.20 2.21 -0.50
H 3.21 2.83 -1.11
H -0.30 0.39 1.11
H 1.13 2.85 -2.92
N 2.23 2.65 -1.28
H 0.27 2.60 1.61
C -1.48 -2.32 0.69
C 2.15 1.70 0.95
C 3.64 1.97 1.16
H 3.88 1.92 2.23
H 2.24 1.64 -3.01
H 1.04 -1.42 0.75
C -0.33 0.13 0.05
S 2.69 -0.05 -1.15
C -1.79 -0.06 -0.35
C 1.34 2.82 1.59
H -4.61 -1.11 0.20
H -2.63 -0.70 1.52
C 1.80 1.48 -0.53
H -3.66 -1.84 -1.09
H -0.98 -2.30 1.66
H 4.26 1.23 0.65
C 0.42 -1.22 -0.14
C -3.74 -1.72 -0.01
N 2.08 2.59 -2.70
H -1.84 -0.37 -1.40
C 1.32 -1.21 -1.36
H 1.92 0.76 1.46
C -2.33 -3.58 0.52
H 1.78 -2.19 -1.47
O -0.48 -2.30 -0.32
H -4.49 -3.78 0.19
H -2.06 -4.37 1.22
C -3.78 -3.10 0.65

Harmonic vibrations (cm^-1): 29, 57, 96, 104, 131, 141, 179, 192, 193, 227, 234, 256, 268, 283, 294, 331, 336, 354, 377, 391, 404, 417, 428, 471, 506, 549, 566, 583, 596, 629, 638, 654, 770, 775, 799, 817, 837, 868, 891, 917, 924, 932, 934, 944, 957, 967, 976, 1005, 1018, 1026, 1039, 1061, 1064, 1083, 1108, 1115, 1123, 1145, 1159, 1167, 1168, 1190, 1195, 1213, 1216, 1232, 1237, 1253, 1257, 1270, 1285, 1315, 1323, 1324, 1332, 1343, 1346, 1350, 1356, 1362, 1370, 1384, 1386, 1395, 1398, 1403, 1413, 1418, 1478, 1488, 1489, 1496, 1497, 1498, 1508, 1512, 1513, 1525, 1535, 1672, 2982, 2985, 3022, 3024, 3030, 3034, 3034, 3039, 3042, 3043, 3047, 3058, 3060, 3076, 3084, 3100, 3105, 3106, 3111, 3118, 3118, 3120, 3125, 3398, 3552, 3569
Zero-point energy: 1042 kJ/mol
Entropy at 298.15 K (vibrations below 60 cm^-1 counted as 60): 550.2 J/(mol K)
Rotational constants (GHz): 0.796, 0.212, 0.203